**Computed vibrations (isolated molecules, harmonic)**

**C=C[C@H](C)C#N, C5H7N**

Vibrational wavenumbers, cm⁻¹: 108, 160, 215, 247, 316, 413, 535, 616, 667, 790, 921, 958, 1012, 1027, 1072, 1104, 1161, 1309, 1326, 1365, 1416, 1457, 1503, 1509, 1694, 2295, 3044, 3053, 3137, 3144, 3151, 3164, 3247
Zero-point energy: 2.922 eV
Entropy at 298.15 K (vibrations below 60 cm^-1 counted as 60): 334.5 J/(mol K)
Rotational constants (GHz): 4.339, 3.522, 2.122

**C=CC[C@H](C#N)C(C)C, C8H13N**

Vibrational wavenumbers, cm⁻¹: 56, 84, 93, 138, 164, 216, 243, 261, 308, 360, 392, 411, 450, 551, 618, 643, 771, 918, 922, 937, 943, 944, 979, 1005, 1023, 1071, 1098, 1137, 1183, 1215, 1249, 1287, 1323, 1333, 1349, 1372, 1390, 1413, 1429, 1461, 1490, 1497, 1504, 1516, 1520, 1697, 2287, 3033, 3035, 3038, 3046, 3050, 3100, 3108, 3114, 3118, 3122, 3139, 3147, 3239
Zero-point energy: 5.241 eV
Entropy at 298.15 K (vibrations below 60 cm^-1 counted as 60): 420.8 J/(mol K)
Rotational constants (GHz): 2.150, 1.138, 0.909